Geometry (calculated, gas phase, Å, at the energy minimum):

33
C9H18N2O4
N -3.30 -2.40 0.85
H -0.04 -0.10 1.80
H -1.83 3.41 -1.86
H -0.54 1.99 1.13
C 1.06 0.07 -0.03
O 0.15 1.83 -1.43
O 3.14 -1.08 -0.56
C 1.80 -1.25 -0.04
C 0.82 0.59 -1.45
H -3.05 -0.34 0.89
H -2.76 3.03 -0.40
N -1.01 1.27 0.59
H -1.36 -1.18 -0.73
C -1.15 -1.18 0.34
H -2.26 -1.20 2.19
H -2.78 -3.25 1.03
C -2.47 -1.23 1.11
H -0.60 -2.11 0.55
C -0.27 0.00 0.74
C 4.03 -0.65 0.32
C -1.11 1.72 -0.77
C -1.77 3.07 -0.83
O 3.84 -0.42 1.48
H -1.17 3.79 -0.27
H -3.56 -2.43 -0.12
H 1.69 0.81 0.48
H 1.87 -1.66 0.97
H 1.34 -1.97 -0.71
H 1.76 0.75 -1.97
H 0.23 -0.14 -2.02
H -1.71 0.98 -1.32
O 5.20 -0.51 -0.31
H 5.82 -0.20 0.36
SMILES: C[C@@H]1N[C@@H](CCN)[C@@H](COC(=O)O)CO1